# Enthalpies of homolysis (calculated, gas phase, 298.15 K, ±0.5 kcal/mol)

## C=CC(NC(C)=O)OC(C)=O

| bond | radicals formed | enthalpy of homolysis (kcal/mol) |
| --- | --- | --- |
| C-H | [CH]=CC(NC(C)=O)OC(C)=O + [H] | 111.7 |
| C-H | C=[C]C(NC(C)=O)OC(C)=O + [H] | 110.3 |
| N-H | C=CC([N]C(C)=O)OC(C)=O + [H] | 110.3 |
| C-O | C=CC([O])NC(C)=O + C[C]=O | 99.9 |
| C-H | [CH2]C(=O)OC(C=C)NC(C)=O + [H] | 98.6 |
| C-H | [CH2]C(=O)NC(C=C)OC(C)=O + [H] | 98.5 |
| C-C | [CH]=C + CC(=O)N[CH]OC(C)=O | 97.5 |
| C-N | C=CC([NH])OC(C)=O + C[C]=O | 97.2 |
| C-C | C=CC(NC(C)=O)O[C]=O + [CH3] | 94.0 |
| C-C | C=CC(N[C]=O)OC(C)=O + [CH3] | 89.2 |
| C-H | C=C[C](NC(C)=O)OC(C)=O + [H] | 84.9 |
| C-N | C=C[CH]OC(C)=O + CC([NH])=O | 82.2 |
| C-O | C=C[CH]NC(C)=O + CC([O])=O | 71.2 |

## C=CC(O)OC(=O)CC=O

| bond | radicals formed | enthalpy of homolysis (kcal/mol) |
| --- | --- | --- |
| C-H | [CH]=CC(O)OC(=O)CC=O + [H] | 112.0 |
| C-H | C=[C]C(O)OC(=O)CC=O + [H] | 111.8 |
| O-H | C=CC([O])OC(=O)CC=O + [H] | 108.2 |
| C-C | [CH]=C + O=CCC(=O)O[CH]O | 100.6 |
| C-O | C=CC([O])O + O=[C]CC=O | 100.3 |
| C-H | C=CC(O)OC(=O)[CH]C=O + [H] | 90.9 |
| C-H | C=CC(O)OC(=O)C[C]=O + [H] | 89.7 |
| C-O | C=C[CH]OC(=O)CC=O + [OH] | 86.7 |
| C-H | C=C[C](O)OC(=O)CC=O + [H] | 86.2 |
| C-C | C=CC(O)O[C]=O + [CH2]C=O | 84.8 |
| C-O | C=C[CH]O + [O]C(=O)CC=O | 78.9 |
| C-C | [CH2]C(=O)OC(O)C=C + [CH]=O | 77.5 |

## C=CC(O)OC(=O)CCC#N

| bond | radicals formed | enthalpy of homolysis (kcal/mol) |
| --- | --- | --- |
| C-C | [CH2]CC(=O)OC(O)C=C + [C]#N | 120.0 |
| C-H | C=[C]C(O)OC(=O)CCC#N + [H] | 112.0 |
| C-H | [CH]=CC(O)OC(=O)CCC#N + [H] | 111.7 |
| O-H | C=CC([O])OC(=O)CCC#N + [H] | 109.1 |
| C-O | C=CC([O])O + N#CCC[C]=O | 100.8 |
| C-C | [CH]=C + N#CCCC(=O)O[CH]O | 100.3 |
| C-H | C=CC(O)OC(=O)[CH]CC#N + [H] | 95.9 |
| C-C | C=CC(O)O[C]=O + [CH2]CC#N | 94.4 |
| C-H | C=CC(O)OC(=O)C[CH]C#N + [H] | 93.5 |
| C-O | C=C[CH]OC(=O)CCC#N + [OH] | 86.4 |
| C-H | C=C[C](O)OC(=O)CCC#N + [H] | 86.0 |
| C-O | C=C[CH]O + N#CCCC([O])=O | 79.2 |
| C-C | [CH2]C(=O)OC(O)C=C + [CH2]C#N | 78.8 |

## C=CC(O)OC(=O)CCN

| bond | radicals formed | enthalpy of homolysis (kcal/mol) |
| --- | --- | --- |
| C-H | [CH]=CC(O)OC(=O)CCN + [H] | 111.7 |
| C-H | C=[C]C(O)OC(=O)CCN + [H] | 111.4 |
| O-H | C=CC([O])OC(=O)CCN + [H] | 109.2 |
| N-H | C=CC(O)OC(=O)CC[NH] + [H] | 101.0 |
| C-O | C=CC([O])O + NCC[C]=O | 100.6 |
| C-C | [CH]=C + NCCC(=O)O[CH]O | 99.9 |
| C-C | C=CC(O)O[C]=O + [CH2]CN | 95.7 |
| C-H | C=CC(O)OC(=O)[CH]CN + [H] | 95.3 |
| C-H | C=CC(O)OC(=O)C[CH]N + [H] | 92.0 |
| C-N | [CH2]CC(=O)OC(O)C=C + [NH2] | 86.8 |
| C-H | C=C[C](O)OC(=O)CCN + [H] | 86.4 |
| C-O | C=C[CH]OC(=O)CCN + [OH] | 86.2 |
| C-C | [CH2]C(=O)OC(O)C=C + [CH2]N | 79.9 |
| C-O | C=C[CH]O + NCCC([O])=O | 77.9 |